Bonds broken and formed (calculated, gas phase, 298.15 K, bond dissociation enthalpies in kJ/mol, from a machine-learned potential, ±2 kJ/mol)

Sc1cc(Cl)ccn1 + hydrogen peroxide (OO) -> water (O) + Oc1cc(Cl)cc(S)n1: ΔH -316.8 kJ/mol
  broken: H-C in Sc1cc(Cl)ccn1 452.5, O-O in hydrogen peroxide (OO) 209.5
  formed: H-O in water (O) 496.4, C-O in Oc1cc(Cl)cc(S)n1 482.4

FC(F)(F)c1cncc(Cc2ccccc2)c1 + hydrogen chloride (Cl) -> FC(F)(F)c1cncc(Cl)c1 + toluene (Cc1ccccc1): ΔH 40.1 kJ/mol
  broken: C-C in FC(F)(F)c1cncc(Cc2ccccc2)c1 386.1, Cl-H in hydrogen chloride (Cl) 431.1
  formed: C-Cl in FC(F)(F)c1cncc(Cl)c1 402.4, C-H in toluene (Cc1ccccc1) 374.7